## Reaction energies, calculated (isolated molecules, 298.15 K, ±0.6 kcal/mol)

reaction	type	reaction enthalpy (kcal/mol)	Gibbs energy of reaction (kcal/mol)
FC(F)(F)c1ccno1 + C -> Cc1ccno1 + FC(F)F	exchange of groups with methane	-3.0	-4.7
FC(F)(F)c1ccno1 + O[N+](=O)[O-] -> O=[N+]([O-])c1cc(C(F)(F)F)on1 + O	nitration of the aromatic ring with nitric acid	-19.1	-17.9
FC(F)(F)c1ccno1 + O[N+](=O)[O-] -> O=[N+]([O-])c1cnoc1C(F)(F)F + O	nitration of the aromatic ring with nitric acid	-18.3	-16.6
FC(F)(F)c1ccno1 + ClCl -> FC(F)(F)c1oncc1Cl + Cl	chlorination of the aromatic ring	-21.7	-21.1
FC(F)(F)c1ccno1 + ClCl -> FC(F)(F)c1cc(Cl)no1 + Cl	chlorination of the aromatic ring	-25.1	-24.6
N#CPCC(F)(F)F + O -> NC(=O)PCC(F)(F)F	addition of water to the C≡N bond	-16.5	-5.0
N#CPCC(F)(F)F + C -> CC(F)(F)F + CPC#N	exchange of groups with methane	-3.3	-4.7
N#CPCC(F)(F)F + C -> CCPC#N + FC(F)F	exchange of groups with methane	5.0	3.4
N#CPCC(F)(F)F + ClCl -> N#CPC(Cl)C(F)(F)F + Cl	chlorination of a saturated carbon	-21.6	-20.8
NCC(=O)OCC(N)=O + ClCl -> NCC(=O)OC(Cl)C(N)=O + Cl	chlorination of a saturated carbon	-25.1	-23.4
NCC(=O)OCC(N)=O + O -> N + NCC(=O)OCC(=O)O	hydrolysis of the C(=O)-N bond	2.0	2.6
NCC(=O)OCC(N)=O + C -> CCN + NC(=O)COC=O	exchange of groups with methane	9.9	8.3
NCC(=O)OCC(N)=O + ClCl -> NC(=O)COC(=O)C(N)Cl + Cl	chlorination of a saturated carbon	-32.3	-30.5
NCC(=O)OCC(N)=O + O -> NC(=O)CO + NCC(=O)O	hydrolysis of the C(=O)-O bond	1.5	0.1
NCC(=O)OCC(N)=O + C -> CC(=O)OCC(N)=O + CN	exchange of groups with methane	4.3	2.1
CN(C)CC=CCC=O + C -> CC=CCN(C)C + CC=O	exchange of groups with methane	1.7	-0.5
CN(C)CC=CCC=O + Br -> CN(C)CC(Br)CCC=O	addition of hydrogen bromide to the C=C bond	-16.8	-5.8
CN(C)CC=CCC=O + O -> CN(C)CC(O)CCC=O	addition of water to the C=C bond	-12.5	-0.1
CN(C)CC=CCC=O + Cl -> CN(C)CC(Cl)CCC=O	addition of hydrogen chloride to the C=C bond	-16.3	-4.0
CN(C)CC=CCC=O + ClCl -> CN(CCl)CC=CCC=O + Cl	chlorination of a saturated carbon	-34.6	-34.0
CN(C)CC=CCC=O + CN -> CN=CCC=CCN(C)C + O	imine formation with methylamine	-4.9	-3.5
CN(C)CC=CCC=O + C#N -> CN(C)CC=CCC(O)C#N	addition of hydrogen cyanide to the carbonyl group	-17.8	-4.9
CN(C)CC=CCC=O + Br -> CN(C)CCC(Br)CC=O	addition of hydrogen bromide to the C=C bond	-16.9	-5.7
C#CC=CCS(C)(=O)=O + Br -> C#CC(Br)CCS(C)(=O)=O	addition of hydrogen bromide to the C=C bond	-10.6	0.4
C#CC=CCS(C)(=O)=O + BrBr -> C#CC(Br)C(Br)CS(C)(=O)=O	addition of bromine to the C=C bond	-19.7	-8.0
C#CC=CCS(C)(=O)=O + Br -> C#CCC(Br)CS(C)(=O)=O	addition of hydrogen bromide to the C=C bond	-11.7	-0.7
C#CC=CCS(C)(=O)=O + O -> C#CCC(O)CS(C)(=O)=O	addition of water to the C=C bond	-9.8	2.0
C#CC=CCS(C)(=O)=O + Cl -> C#CC(Cl)CCS(C)(=O)=O	addition of hydrogen chloride to the C=C bond	-8.1	2.8
C#CC=CCS(C)(=O)=O + C=CC=C -> C#CC1CC=CCC1CS(C)(=O)=O	Diels-Alder reaction with 1,3-butadiene	-36.4	-21.3
C#CC=CCS(C)(=O)=O + C -> C#C + CC=CCS(C)(=O)=O	exchange of groups with methane	8.7	8.2
C#CC=CCS(C)(=O)=O + C -> C#CC=CC + CS(C)(=O)=O	exchange of groups with methane	3.4	1.4
FC(F)(F)C1=CCCC1 + O -> OC1(C(F)(F)F)CCCC1	addition of water to the C=C bond	-10.4	1.1
FC(F)(F)C1=CCCC1 + Cl -> FC(F)(F)C1(Cl)CCCC1	addition of hydrogen chloride to the C=C bond	-12.5	-1.2
FC(F)(F)C1=CCCC1 + Br -> FC(F)(F)C1CCCC1Br	addition of hydrogen bromide to the C=C bond	-16.3	-4.9
FC(F)(F)C1=CCCC1 + Br -> FC(F)(F)C1(Br)CCCC1	addition of hydrogen bromide to the C=C bond	-14.0	-2.6
FC(F)(F)C1=CCCC1 + ClCl -> FC(F)(F)C1=CCCC1Cl + Cl	chlorination of a saturated carbon	-29.0	-28.2
FC(F)(F)C1=CCCC1 + Cl -> FC(F)(F)C1CCCC1Cl	addition of hydrogen chloride to the C=C bond	-14.6	-3.3
FC(F)(F)C1=CCCC1 + ClCl -> FC(F)(F)C1=CC(Cl)CC1 + Cl	chlorination of a saturated carbon	-30.0	-29.4
FC(F)(F)C1=CCCC1 + C -> CC1=CCCC1 + FC(F)F	exchange of groups with methane	6.3	4.7